**Computed conformers (isolated molecules, atoms numbered as in the SMILES, hydrogens last, ±0.4 kJ/mol)**

**CCCCCC(C)(C)C**

conformer: shape | relative energy (kJ/mol)
1: C1-C2-C3-C4 180°; C2-C3-C4-C5 -180°; C3-C4-C5-C6 -180°; C4-C5-C6-C7 61° | 0.0
2: C1-C2-C3-C4 64°; C2-C3-C4-C5 176°; C3-C4-C5-C6 180°; C4-C5-C6-C7 -61° | 2.4
3: C1-C2-C3-C4 175°; C2-C3-C4-C5 65°; C3-C4-C5-C6 175°; C4-C5-C6-C7 60° | 2.7
4: C1-C2-C3-C4 58°; C2-C3-C4-C5 60°; C3-C4-C5-C6 175°; C4-C5-C6-C7 179° | 3.6

**CCCCCC(F)(F)F**

1: C1-C2-C3-C4 -180°; C2-C3-C4-C5 179°; C3-C4-C5-C6 -180°; C4-C5-C6-F7 60° | 0.0
2: C1-C2-C3-C4 175°; C2-C3-C4-C5 65°; C3-C4-C5-C6 176°; C4-C5-C6-F7 -60° | 2.3
3: C1-C2-C3-C4 64°; C2-C3-C4-C5 176°; C3-C4-C5-C6 180°; C4-C5-C6-F7 -60° | 2.3
4: C1-C2-C3-C4 -58°; C2-C3-C4-C5 -60°; C3-C4-C5-C6 -175°; C4-C5-C6-F7 -60° | 3.5
5: C1-C2-C3-C4 -64°; C2-C3-C4-C5 -169°; C3-C4-C5-C6 -68°; C4-C5-C6-F7 68° | 6.7

**CCCCCC1CC1**

1: C1-C2-C3-C4 -180°; C2-C3-C4-C5 180°; C3-C4-C5-C6 -179°; C4-C5-C6-C7 -155° | 0.0
2: C1-C2-C3-C4 179°; C2-C3-C4-C5 -178°; C3-C4-C5-C6 -64°; C4-C5-C6-C7 -150° | 1.5
3: C1-C2-C3-C4 -176°; C2-C3-C4-C5 -64°; C3-C4-C5-C6 -175°; C4-C5-C6-C7 -154° | 2.3
4: C1-C2-C3-C4 -64°; C2-C3-C4-C5 -176°; C3-C4-C5-C6 178°; C4-C5-C6-C7 84° | 2.4
5: C1-C2-C3-C4 175°; C2-C3-C4-C5 64°; C3-C4-C5-C6 176°; C4-C5-C6-C7 -154° | 2.6

**CCCCCCC**

1: C1-C2-C3-C4 -179°; C2-C3-C4-C5 -180°; C3-C4-C5-C6 180°; C4-C5-C6-C7 -180° | 0.0
2: C1-C2-C3-C4 180°; C2-C3-C4-C5 180°; C3-C4-C5-C6 -176°; C4-C5-C6-C7 -65° | 2.4
3: C1-C2-C3-C4 -179°; C2-C3-C4-C5 174°; C3-C4-C5-C6 60°; C4-C5-C6-C7 59° | 3.7
4: C1-C2-C3-C4 64°; C2-C3-C4-C5 172°; C3-C4-C5-C6 64°; C4-C5-C6-C7 177° | 4.8
5: C1-C2-C3-C4 65°; C2-C3-C4-C5 176°; C3-C4-C5-C6 -176°; C4-C5-C6-C7 -64° | 4.9

**CCCCCCCl**

1: C1-C2-C3-C4 180°; C2-C3-C4-C5 180°; C3-C4-C5-C6 177°; C4-C5-C6-Cl7 66° | 0.0
2: C1-C2-C3-C4 180°; C2-C3-C4-C5 175°; C3-C4-C5-C6 60°; C4-C5-C6-Cl7 61° | 0.7
3: C1-C2-C3-C4 175°; C2-C3-C4-C5 59°; C3-C4-C5-C6 56°; C4-C5-C6-Cl7 61° | 2.4
4: C1-C2-C3-C4 176°; C2-C3-C4-C5 64°; C3-C4-C5-C6 178°; C4-C5-C6-Cl7 -66° | 2.4
5: C1-C2-C3-C4 176°; C2-C3-C4-C5 64°; C3-C4-C5-C6 172°; C4-C5-C6-Cl7 66° | 2.6

**CCCCCCc1ccccc1**

1: C1-C2-C3-C4 179°; C2-C3-C4-C5 -179°; C3-C4-C5-C6 179°; C4-C5-C6-C7 64°; C5-C6-C7-C8 -105° | 0.0
2: C1-C2-C3-C4 179°; C2-C3-C4-C5 -180°; C3-C4-C5-C6 179°; C4-C5-C6-C7 -179°; C5-C6-C7-C8 82° | 0.3
3: C1-C2-C3-C4 180°; C2-C3-C4-C5 175°; C3-C4-C5-C6 64°; C4-C5-C6-C7 61°; C5-C6-C7-C8 -107° | 1.0
4: C1-C2-C3-C4 65°; C2-C3-C4-C5 176°; C3-C4-C5-C6 -180°; C4-C5-C6-C7 -64°; C5-C6-C7-C8 -74° | 2.0
5: C1-C2-C3-C4 176°; C2-C3-C4-C5 63°; C3-C4-C5-C6 174°; C4-C5-C6-C7 180°; C5-C6-C7-C8 85° | 2.5